Computed positions (Å) and forces (eV/Å, ±0.009), a distorted molecule. Atoms in the order of the SMILES, hydrogens last

C=C(C)CC(=O)OC(=O)C[SiH3]:

Energy above the relaxed shape: 1.020 eV

atom x y z Fx Fy Fz
C1 -1.547 0.082 0.966 -0.026 -0.025 0.002
C2 -1.528 -0.392 -0.280 -0.006 0.021 0.024
C3 -2.094 0.363 -1.443 0.014 -0.041 -0.031
C4 -0.965 -1.753 -0.613 -0.006 0.011 -0.007
C5 0.158 -2.211 0.279 -0.083 -0.068 -0.030
O6 0.192 -3.256 0.851 0.026 0.043 -0.007
O7 1.210 -1.328 0.520 0.205 0.187 -0.049
C8 1.579 -0.348 -0.365 -0.308 -0.116 0.002
O9 1.245 -0.322 -1.516 0.052 0.056 0.004
C10 2.459 0.649 0.303 0.995 -0.579 -0.978
Si11 1.642 2.151 0.886 -2.877 -2.053 4.630
H12 -1.136 -0.475 1.798 0.003 0.035 -0.012
H13 -1.984 1.046 1.187 0.026 -0.015 0.002
H14 -2.533 1.306 -1.127 -0.012 0.020 0.011
H15 -2.864 -0.226 -1.946 0.007 0.012 -0.002
H16 -1.309 0.562 -2.174 -0.012 0.002 -0.006
H17 -0.597 -1.754 -1.638 -0.004 -0.012 0.012
H18 -1.739 -2.516 -0.530 0.014 -0.007 -0.003
H19 3.064 0.165 1.069 -0.118 0.258 0.081
H20 3.106 1.089 -0.452 0.413 -0.506 -0.357
H21 0.745 1.554 2.287 1.267 0.954 -2.021
H22 2.477 3.056 1.561 1.153 1.095 0.060
H23 0.569 2.655 0.143 -0.721 0.730 -1.327